Calculated conformers (gas phase, atoms numbered as in the SMILES, hydrogens last, ±0.1 kcal/mol)

**CP(C)c1nc2c(C(=O)Nc3cncnc3)nccc2[nH]1**

conformer	shape	relative energy (kcal/mol)
1	C1-P2-C4-N5 50°; C6-C7-C8-O9 0°; C7-C8-N10-C11 180°; C8-N10-C11-C12 -180°; hydrogen bond N10-H···N17 2.08 Å	0.00
2	C1-P2-C4-N5 60°; C6-C7-C8-O9 2°; C7-C8-N10-C11 179°; C8-N10-C11-C12 5°; hydrogen bond N10-H···N17 2.07 Å	0.05
3	C1-P2-C4-N5 51°; C6-C7-C8-O9 180°; C7-C8-N10-C11 -180°; C8-N10-C11-C12 -180°; hydrogen bond N10-H···N5 1.91 Å	0.38
4	C1-P2-C4-N5 85°; C6-C7-C8-O9 -179°; C7-C8-N10-C11 179°; C8-N10-C11-C12 -179°; hydrogen bond N10-H···N5 1.91 Å	0.52

**CP(C)c1nc2ccccc2cc1OC[C@@H]1CS[C@@H]2CCC[C@@H]2C1**

conformer	shape	relative energy (kcal/mol)
1	C1-P2-C4-N5 112°; C12-C13-O14-C15 12°; C13-O14-C15-C16 169°; O14-C15-C16-C17 63°; C15 on C16 equatorial; C20 on C19 axial; C22 on C23 equatorial	0.00
2	C1-P2-C4-N5 -9°; C12-C13-O14-C15 -5°; C13-O14-C15-C16 -176°; O14-C15-C16-C17 -62°; C15 on C16 equatorial; C20 on C19 axial; C22 on C23 equatorial	1.06
3	C1-P2-C4-N5 -11°; C12-C13-O14-C15 -14°; C13-O14-C15-C16 -73°; O14-C15-C16-C17 -57°; C15 on C16 equatorial; C20 on C19 axial; C22 on C23 equatorial	1.52
4	C1-P2-C4-N5 114°; C12-C13-O14-C15 14°; C13-O14-C15-C16 72°; O14-C15-C16-C17 180°; C15 on C16 equatorial; C20 on C19 axial; C22 on C23 equatorial	1.60
5	C1-P2-C4-N5 109°; C12-C13-O14-C15 83°; C13-O14-C15-C16 178°; O14-C15-C16-C17 63°; C15 on C16 equatorial; C20 on C19 axial; C22 on C23 equatorial	2.46

**CP(C)c1nc2ccccc2cc1OC[C@@H]1CS[C@@H]2CCC[C@H]2C1**

conformer	shape	relative energy (kcal/mol)
1	C1-P2-C4-N5 112°; C12-C13-O14-C15 6°; C13-O14-C15-C16 174°; O14-C15-C16-C17 -62°; C15 on C16 axial; C20 on C19 equatorial; C22 on C23 equatorial	0.00
2	C1-P2-C4-N5 113°; C12-C13-O14-C15 12°; C13-O14-C15-C16 168°; O14-C15-C16-C17 -60°; C15 on C16 axial; C20 on C19 equatorial; C22 on C23 equatorial	0.05
3	C1-P2-C4-N5 -116°; C12-C13-O14-C15 3°; C13-O14-C15-C16 75°; O14-C15-C16-C17 166°; C15 on C16 axial; C20 on C19 equatorial; C22 on C23 equatorial	1.22
4	C1-P2-C4-N5 -12°; C12-C13-O14-C15 -6°; C13-O14-C15-C16 -178°; O14-C15-C16-C17 58°	4.26
5	C1-P2-C4-N5 -114°; C12-C13-O14-C15 -6°; C13-O14-C15-C16 179°; O14-C15-C16-C17 -69°	4.71